**Computed geometry and vibrations (isolated molecules, Å, at the energy minimum)**

**CC[C@H]1CN[C@](CN)(C(=O)OC)[C@@H](NC(=O)c2nnno2)C[C@@H]1Cl, C13H21ClN6O4**

45
CC[C@H]1CN[C@](CN)(C(=O)OC)[C@@H](NC(=O)c2nnno2)C[C@@H]1Cl
H -1.455 -2.522 0.857
H -2.222 -0.564 -2.197
O 1.545 0.261 2.886
H -2.936 -0.577 1.601
H 0.201 0.666 -1.641
H 2.870 -1.754 3.903
C -3.291 -1.202 -0.402
H -4.145 -0.534 -0.529
C 0.816 2.598 -1.492
H 0.446 -2.161 -0.112
H -1.874 0.973 -0.726
Cl -3.446 1.875 0.715
N 0.353 1.660 -3.766
H -1.837 -2.197 -1.680
H 1.984 -3.293 3.699
H -0.887 2.517 1.042
C -1.148 -1.480 0.956
H 2.079 -0.542 -1.269
C 1.380 -0.596 2.057
C -2.370 -0.603 0.666
N 0.008 -1.269 0.075
O 1.552 -1.905 2.302
C 0.712 2.637 -2.991
C 1.020 -0.354 0.584
H 2.614 -1.650 -0.007
N 0.417 2.202 -5.030
C 1.916 -2.213 3.655
H 3.678 0.273 1.048
C -2.007 0.848 0.346
N 3.332 0.376 0.103
H -0.865 -1.349 2.005
C -0.802 1.432 1.071
O 0.996 3.744 -3.644
H -0.797 1.141 2.122
H 1.302 1.749 0.849
C -2.642 -1.468 -1.756
H 4.123 0.282 -0.518
H -3.381 -1.856 -2.455
H -3.692 -2.140 -0.011
N 0.783 3.396 -5.003
H 1.156 -1.845 4.339
C 0.550 1.095 0.417
O 1.141 3.578 -0.858
N 0.509 1.385 -1.003
C 2.315 -0.615 -0.209

Vibrational wavenumbers, cm⁻¹: 15, 24, 32, 46, 58, 61, 69, 79, 96, 113, 120, 152, 160, 177, 185, 195, 210, 214, 217, 238, 257, 269, 275, 304, 307, 332, 350, 365, 373, 420, 441, 480, 494, 517, 544, 588, 608, 643, 662, 684, 702, 708, 766, 779, 783, 798, 809, 813, 827, 851, 871, 880, 924, 934, 966, 983, 988, 1005, 1038, 1047, 1054, 1062, 1080, 1094, 1103, 1124, 1144, 1150, 1155, 1185, 1186, 1210, 1224, 1226, 1237, 1250, 1260, 1290, 1302, 1314, 1322, 1337, 1349, 1355, 1369, 1388, 1393, 1404, 1412, 1420, 1422, 1423, 1427, 1478, 1490, 1494, 1496, 1505, 1506, 1508, 1509, 1514, 1520, 1536, 1578, 1667, 1774, 1789, 2995, 3004, 3029, 3041, 3042, 3064, 3066, 3075, 3079, 3102, 3107, 3112, 3120, 3122, 3132, 3149, 3184, 3512, 3537, 3581, 3604
Zero-point energy: 960.2 kJ/mol
Entropy at 298.15 K (vibrations below 60 cm^-1 counted as 60): 696.5 J/(mol K)
Rotational constants (GHz): 0.271, 0.168, 0.132

**CC(=O)/C=C/N(C)C[Si](C)(C)C, C9H19NOSi**

31
CC(=O)/C=C/N(C)C[Si](C)(C)C
C 1.208 4.196 0.265
H 0.774 -0.586 -2.993
N -0.001 -0.448 1.468
H -1.626 0.401 0.467
H -0.654 -1.544 3.139
C -2.292 -1.510 -2.076
H -2.103 -1.917 -3.071
H -0.043 0.813 -2.297
O 2.316 2.935 1.953
C 0.153 -2.930 -0.889
H -2.963 -2.198 -1.559
H 1.101 -1.327 2.994
C 0.184 -1.505 2.438
H 0.381 -3.390 -1.852
H -1.871 -1.233 1.037
H 0.261 -2.471 1.940
H 1.334 0.101 -1.463
Si -0.692 -1.283 -1.139
H -0.180 1.926 0.040
H 1.096 -2.811 -0.352
C -1.138 -0.574 0.563
H 1.478 0.700 2.315
H 1.943 4.952 0.521
H -0.473 -3.626 -0.329
H 1.280 3.952 -0.796
H 0.204 4.583 0.443
C 0.449 -0.130 -2.056
H -2.815 -0.561 -2.202
C 1.437 2.958 1.102
C 0.698 0.696 1.562
C 0.553 1.830 0.827

Vibrational wavenumbers, cm⁻¹: 25, 48, 49, 81, 94, 122, 134, 151, 158, 166, 178, 192, 203, 211, 218, 223, 280, 322, 339, 392, 456, 551, 589, 598, 610, 673, 678, 681, 707, 711, 773, 780, 817, 865, 867, 880, 886, 962, 973, 1002, 1045, 1116, 1152, 1169, 1199, 1274, 1287, 1289, 1292, 1299, 1322, 1372, 1390, 1452, 1455, 1458, 1460, 1466, 1468, 1472, 1473, 1477, 1483, 1486, 1494, 1535, 1643, 1729, 3010, 3014, 3025, 3027, 3027, 3038, 3064, 3085, 3107, 3107, 3108, 3110, 3111, 3111, 3119, 3144, 3159, 3173, 3204
Zero-point energy: 694.7 kJ/mol
Entropy at 298.15 K (vibrations below 60 cm^-1 counted as 60): 552.6 J/(mol K)
Rotational constants (GHz): 1.195, 0.423, 0.355